# Computed conformers of C#C[C@@]1(N(COC)c2ncns2)SC[C@H](C=O)[C@@H]1C#N (gas phase, atoms numbered as in the SMILES, hydrogens last, from a machine-learned potential, ±0.004 eV)

conformer,shape,relative energy (eV)
1,C2-C3-N4-C5 77°; C3-N4-C5-O6 147°; N4-C5-O6-C7 -67°; C3-N4-C8-N9 -7°; C14-C15-C16-O17 116°,0.000
2,C2-C3-N4-C5 129°; C3-N4-C5-O6 -117°; N4-C5-O6-C7 67°; C3-N4-C8-N9 -16°; C14-C15-C16-O17 10°,0.033
3,C2-C3-N4-C5 107°; C3-N4-C5-O6 -65°; N4-C5-O6-C7 170°; C3-N4-C8-N9 -20°; C14-C15-C16-O17 12°,0.071
4,C2-C3-N4-C5 100°; C3-N4-C5-O6 90°; N4-C5-O6-C7 68°; C3-N4-C8-N9 -12°; C14-C15-C16-O17 13°,0.085